Conformers (calculated, isolated molecules, atoms numbered as in the SMILES, hydrogens last, machine-learned potential, ±0.1 kcal/mol):

**Cc1oc(S(=O)(=O)[C@H]2C[C@H]3CCC[C@@H]3O2)c2c1CCC2**

conformer	shape	relative energy (kcal/mol)
1	O3-C4-S5-O6 44°; C4-S5-C8-C9 -177°	0.00
2	O3-C4-S5-O6 40°; C4-S5-C8-C9 -176°	0.04
3	O3-C4-S5-O6 -166°; C4-S5-C8-C9 -69°	0.51
4	O3-C4-S5-O6 -166°; C4-S5-C8-C9 -68°	0.76

**Cc1occ(C(C)(C)C)c1C#N**

conformer	shape	relative energy (kcal/mol)
1	C4-C5-C6-C7 119°	0.00
2	C4-C5-C6-C7 -179°	4.08

**Cc1ocnc1C(=O)CN(C)[C@]1(N)Cc2c[nH]nc2C1**

conformer	shape	relative energy (kcal/mol)
1	N5-C6-C7-O8 -169°; C6-C7-C9-N10 76°; C7-C9-N10-C11 76°; C9-N10-C12-N13 -63°; N10-C12-N13-H30 -165°	0.00
2	N5-C6-C7-O8 174°; C6-C7-C9-N10 -81°; C7-C9-N10-C11 -78°; C9-N10-C12-N13 59°; N10-C12-N13-H30 77°	0.23
3	N5-C6-C7-O8 169°; C6-C7-C9-N10 -150°; C7-C9-N10-C11 -66°; C9-N10-C12-N13 167°; N10-C12-N13-H30 73°	0.37
4	N5-C6-C7-O8 -176°; C6-C7-C9-N10 -109°; C7-C9-N10-C11 -53°; C9-N10-C12-N13 -66°; N10-C12-N13-H30 -149°	0.86
5	N5-C6-C7-O8 171°; C6-C7-C9-N10 -88°; C7-C9-N10-C11 69°; C9-N10-C12-N13 74°; N10-C12-N13-H30 157°; hydrogen bond N13-H···O8 2.20 Å	0.87